## Bond lengths and angles of C=C[C@H]1CCN(N)C1 (computed, gas phase, atoms numbered as in the SMILES, hydrogens last)

{"bond": "C1=C2", "length_angstrom": 1.332}
{"bond": "C2-C3", "length_angstrom": 1.493}
{"bond": "C3-C4", "length_angstrom": 1.557}
{"bond": "C4-C5", "length_angstrom": 1.527}
{"bond": "C5-N6", "length_angstrom": 1.458}
{"bond": "N6-N7", "length_angstrom": 1.419}
{"bond": "N6-C8", "length_angstrom": 1.457}
{"bond": "C8-C3", "length_angstrom": 1.529}

{"angle": "C1-C2-C3", "value_degrees": 124.6}
{"angle": "C2-C3-C4", "value_degrees": 113.6}
{"angle": "C2-C3-C8", "value_degrees": 113.2}
{"angle": "C4-C3-C8", "value_degrees": 102.9}
{"angle": "C3-C4-C5", "value_degrees": 104.9}
{"angle": "C4-C5-N6", "value_degrees": 103.4}
{"angle": "C5-N6-N7", "value_degrees": 110.2}
{"angle": "C5-N6-C8", "value_degrees": 103.7}
{"angle": "N7-N6-C8", "value_degrees": 114.6}
{"angle": "N6-C8-C3", "value_degrees": 103.3}